Reaction thermochemistry (calculated, isolated molecules, 298.15 K, ±3 kJ/mol):

reaction,ΔH (kJ/mol),ΔG (kJ/mol)
O=C(NCF)c1cccc(Br)c1 + O[N+](=O)[O-] -> O=C(NCF)c1ccc([N+](=O)[O-])c(Br)c1 + O,-92.6,-86.4
O=C(NCF)c1cccc(Br)c1 + ClCl -> O=C(NC(F)Cl)c1cccc(Br)c1 + Cl,-122.3,-119.3
O=C(NCF)c1cccc(Br)c1 + O -> NCF + O=C(O)c1cccc(Br)c1,-0.3,-4.9
O=C(NCF)c1cccc(Br)c1 + Cl -> O=C(NCF)c1cccc(Cl)c1 + Br,4.4,4.2
O=C(NCF)c1cccc(Br)c1 + O[N+](=O)[O-] -> O=C(NCF)c1cccc(Br)c1[N+](=O)[O-] + O,-89.4,-82.4
O=C(NCF)c1cccc(Br)c1 + ClCl -> O=C(NCF)c1ccc(Cl)c(Br)c1 + Cl,-104.8,-100.4
O=C(NCF)c1cccc(Br)c1 + ClCl -> O=C(NCF)c1cc(Cl)cc(Br)c1 + Cl,-117.3,-114.8
O=C(NCF)c1cccc(Br)c1 + C -> Cc1cccc(Br)c1 + O=CNCF,32.0,19.5
O=C(NCF)c1cccc(CO)c1 -> O=Cc1cccc(C(=O)NCF)c1 + [H][H],50.8,14.2
O=C(NCF)c1cccc(CO)c1 + ClCl -> O=C(NC(F)Cl)c1cccc(CO)c1 + Cl,-131.2,-130.6
O=C(NCF)c1cccc(CO)c1 + ClCl -> O=C(NCF)c1cccc(C(O)Cl)c1 + Cl,-136.0,-131.7
O=C(NCF)c1cccc(CO)c1 + ClCl -> O=C(NCF)c1cc(Cl)cc(CO)c1 + Cl,-128.8,-128.3
O=C(NCF)c1cccc(CO)c1 + ClCl -> O=C(NCF)c1cc(CO)ccc1Cl + Cl,-119.3,-117.5
O=C(NCF)c1cccc(CO)c1 + C -> Cc1cccc(CO)c1 + O=CNCF,27.8,13.1
O=C(NCF)c1cccc(CO)c1 + C -> CO + Cc1cccc(C(=O)NCF)c1,9.5,-2.4
O=C(NCF)c1cccc(CO)c1 + O -> NCF + O=C(O)c1cccc(CO)c1,-8.5,-15.0
O=C(NCF)c1cccc(Cl)c1 + O[N+](=O)[O-] -> O=C(NCF)c1cc(Cl)cc([N+](=O)[O-])c1 + O,-116.9,-110.5
O=C(NCF)c1cccc(Cl)c1 + C -> Cc1cccc(Cl)c1 + O=CNCF,32.1,19.8
O=C(NCF)c1cccc(Cl)c1 + O -> NCF + O=C(O)c1cccc(Cl)c1,-0.4,-4.9
O=C(NCF)c1cccc(Cl)c1 + O[N+](=O)[O-] -> O=C(NCF)c1ccc([N+](=O)[O-])c(Cl)c1 + O,-92.1,-86.1
O=C(NCF)c1cccc(Cl)c1 + ClCl -> O=C(NC(F)Cl)c1cccc(Cl)c1 + Cl,-122.2,-119.3
O=C(NCF)c1cccc(Cl)c1 + ClCl -> O=C(NCF)c1cccc(Cl)c1Cl + Cl,-96.6,-93.7
O=C(NCF)c1cccc(Cl)c1 + ClCl -> O=C(NCF)c1ccc(Cl)c(Cl)c1 + Cl,-104.7,-100.3
O=C(NCF)c1cccc(O)c1 + ClCl -> O=C(NCF)c1cccc(O)c1Cl + Cl,-112.5,-109.6
O=C(NCF)c1cccc(O)c1 + O[N+](=O)[O-] -> O=C(NCF)c1ccc([N+](=O)[O-])c(O)c1 + O,-132.5,-124.3
O=C(NCF)c1cccc(O)c1 + C -> Cc1cccc(O)c1 + O=CNCF,37.6,25.1
O=C(NCF)c1cccc(O)c1 + ClCl -> O=C(NCF)c1ccc(Cl)c(O)c1 + Cl,-115.5,-111.3
O=C(NCF)c1cccc(O)c1 + ClCl -> O=C(NC(F)Cl)c1cccc(O)c1 + Cl,-122.9,-120.0
O=C(NCF)c1cccc(O)c1 + O[N+](=O)[O-] -> O=C(NCF)c1cccc(O)c1[N+](=O)[O-] + O,-111.3,-101.5
O=C(NCF)c1cccc(O)c1 + O -> NCF + O=C(O)c1cccc(O)c1,0.9,-3.8
O=C(NCF)c1cccc(S)c1 + C -> Cc1cccc(S)c1 + O=CNCF,26.5,11.9
O=C(NCF)c1cccc(S)c1 + ClCl -> O=C(NCF)c1cccc(S)c1Cl + Cl,-111.9,-110.6
O=C(NCF)c1cccc(S)c1 + O[N+](=O)[O-] -> O=C(NCF)c1cccc(S)c1[N+](=O)[O-] + O,-104.6,-97.7
O=C(NCF)c1cccc(S)c1 + O -> NCF + O=C(O)c1cccc(S)c1,-8.3,-14.7
O=C(NCF)c1cccc(S)c1 + ClCl -> O=C(NCF)c1cc(S)ccc1Cl + Cl,-111.6,-111.1
O=C(NCF)c1cccc(S)c1 + ClCl -> O=C(NC(F)Cl)c1cccc(S)c1 + Cl,-130.1,-128.7
O=C(NCF)c1cccc(S)c1 + O[N+](=O)[O-] -> O=C(NCF)c1cc(S)ccc1[N+](=O)[O-] + O,-111.7,-105.7
O=C(NCO)c1cccc(C2CC2)c1 + ClCl -> O=C(NCO)c1cccc(C2(Cl)CC2)c1 + Cl,-121.0,-117.2
O=C(NCO)c1cccc(C2CC2)c1 + ClCl -> O=C(NCO)c1cc(C2CC2)ccc1Cl + Cl,-109.2,-106.5
O=C(NCO)c1cccc(C2CC2)c1 + O[N+](=O)[O-] -> O=C(NCO)c1ccc([N+](=O)[O-])c(C2CC2)c1 + O,-115.0,-108.0
O=C(NCO)c1cccc(C2CC2)c1 -> O=CNC(=O)c1cccc(C2CC2)c1 + [H][H],44.5,7.4
O=C(NCO)c1cccc(C2CC2)c1 + ClCl -> O=C(NCO)c1cccc(C2CC2Cl)c1 + Cl,-120.1,-116.3
O=C(NCO)c1cccc(C2CC2)c1 + ClCl -> O=C(NCO)c1cccc(C2CC2)c1Cl + Cl,-111.1,-107.1
O=C(NCO)c1cccc(C2CC2)c1 + [H][H] -> CC(C)c1cccc(C(=O)NCO)c1,-157.5,-123.7
O=C(NCO)c1cccc(C2CC2)c1 + C -> Cc1cccc(C2CC2)c1 + O=CNCO,35.7,23.1